## Conformers (calculated, gas phase, atoms numbered as in the SMILES, hydrogens last, ±0.1 kcal/mol)

### CC#C[C@@H]1CCC=C1c1ccc(C(F)(F)F)cc1

| conformer | shape | ΔE (kcal/mol) |
| --- | --- | --- |
| 1 | C7-C8-C9-C10 -163°; C11-C12-C13-F14 -28° | 0.00 |
| 2 | C7-C8-C9-C10 14°; C11-C12-C13-F14 -33° | 0.02 |
| 3 | C7-C8-C9-C10 -28°; C11-C12-C13-F14 28° | 0.08 |

### O=S(=O)(Nc1cncnc1)C1CCCC1

| conformer | shape | ΔE (kcal/mol) |
| --- | --- | --- |
| 1 | O1-S2-N4-C5 172°; S2-N4-C5-C6 55°; O1-S2-C11-C12 -53° | 0.00 |
| 2 | O1-S2-N4-C5 50°; S2-N4-C5-C6 125°; O1-S2-C11-C12 -47° | 1.14 |
| 3 | O1-S2-N4-C5 154°; S2-N4-C5-C6 26°; O1-S2-C11-C12 52° | 1.20 |
| 4 | O1-S2-N4-C5 -170°; S2-N4-C5-C6 -140°; O1-S2-C11-C12 -179° | 1.41 |
| 5 | O1-S2-N4-C5 28°; S2-N4-C5-C6 109°; O1-S2-C11-C12 60° | 1.82 |

### C[Si](C)(C)[C@@H]1CC[C@H]2CCCC[C@@H]2CN1

| conformer | shape | ΔE (kcal/mol) |
| --- | --- | --- |
| 1 | C1-Si2-C5-C6 -64°; C7 on C8 equatorial; C14 on C13 equatorial | 0.00 |
| 2 | C1-Si2-C5-C6 171°; C7 on C8 equatorial; C14 on C13 equatorial | 0.77 |
| 3 | C1-Si2-C5-C6 -164°; C7 on C8 equatorial; C14 on C13 equatorial | 0.81 |

### C[Si](C)(C)[C@@H]1CC[C@H]2CCCC[C@H]2CN1

| conformer | shape | ΔE (kcal/mol) |
| --- | --- | --- |
| 1 | C1-Si2-C5-C6 -56°; C7 on C8 equatorial; C14 on C13 axial | 0.00 |
| 2 | C1-Si2-C5-C6 75°; C7 on C8 axial; C14 on C13 equatorial | 0.03 |
| 3 | C1-Si2-C5-C6 61°; C7 on C8 axial; C14 on C13 equatorial | 0.81 |
| 4 | C1-Si2-C5-C6 55° | 1.96 |
| 5 | C1-Si2-C5-C6 173° | 4.46 |